# Computed bond dissociation enthalpy by substituent (isolated molecules, 298.15 K, ±0.5 kcal/mol)

{"substituent": "dimethylamino", "molecule": "CN(C)CC(N)(O)C(C)(C)C", "product": "CN(C)CC([NH])(O)C(C)(C)C + [H]", "bond_dissociation_enthalpy_kcal_per_mol": 99.8}
{"substituent": "benzyl", "molecule": "CC(C)(C)C(N)(O)CCc1ccccc1", "product": "CC(C)(C)C([NH])(O)CCc1ccccc1 + [H]", "bond_dissociation_enthalpy_kcal_per_mol": 100.1}
{"substituent": "fluoromethyl", "molecule": "CC(C)(C)C(N)(O)CCF", "product": "CC(C)(C)C([NH])(O)CCF + [H]", "bond_dissociation_enthalpy_kcal_per_mol": 100.9}
{"substituent": "H", "molecule": "CC(C)(C)C(C)(N)O", "product": "CC(C)(C)C(C)([NH])O + [H]", "bond_dissociation_enthalpy_kcal_per_mol": 101.2}
{"substituent": "dihydroxyboryl", "molecule": "CC(C)(C)C(N)(O)CB(O)O", "product": "CC(C)(C)C([NH])(O)CB(O)O + [H]", "bond_dissociation_enthalpy_kcal_per_mol": 101.5}
{"substituent": "4-pyridyl", "molecule": "CC(C)(C)C(N)(O)Cc1ccncc1", "product": "CC(C)(C)C([NH])(O)Cc1ccncc1 + [H]", "bond_dissociation_enthalpy_kcal_per_mol": 102.0}